Conformers (calculated, isolated molecules, atoms numbered as in the SMILES, hydrogens last, from a machine-learned potential, ±0.4 kJ/mol)

Cc1cccnc1SCc1nc(C#N)nc(NN)n1

| conformer | shape | ΔE (kJ/mol) |
| --- | --- | --- |
| 1 | N6-C7-S8-C9 -2°; C7-S8-C9-C10 63°; S8-C9-C10-N11 -154°; N15-C16-N17-N18 176°; C16-N17-N18-H29 -50° | 0.0 |
| 2 | N6-C7-S8-C9 2°; C7-S8-C9-C10 -64°; S8-C9-C10-N11 153°; N15-C16-N17-N18 -1°; C16-N17-N18-H29 -56° | 0.5 |
| 3 | N6-C7-S8-C9 0°; C7-S8-C9-C10 -61°; S8-C9-C10-N11 -28°; N15-C16-N17-N18 2°; C16-N17-N18-H29 -63° | 1.8 |
| 4 | N6-C7-S8-C9 1°; C7-S8-C9-C10 -179°; S8-C9-C10-N11 -96°; N15-C16-N17-N18 179°; C16-N17-N18-H29 -56° | 7.9 |

C[Si](C)(C)C(=O)CCC(=O)c1ccc(N)cc1

| conformer | shape | ΔE (kJ/mol) |
| --- | --- | --- |
| 1 | C1-Si2-C5-O6 -175°; Si2-C5-C7-C8 -127°; C5-C7-C8-C9 64°; C7-C8-C9-O10 -3°; C8-C9-C11-C12 1° | 0.0 |
| 2 | C1-Si2-C5-O6 18°; Si2-C5-C7-C8 146°; C5-C7-C8-C9 -66°; C7-C8-C9-O10 1°; C8-C9-C11-C12 -3° | 2.7 |
| 3 | C1-Si2-C5-O6 -88°; Si2-C5-C7-C8 -176°; C5-C7-C8-C9 -179°; C7-C8-C9-O10 1°; C8-C9-C11-C12 -1° | 7.2 |
| 4 | C1-Si2-C5-O6 39°; Si2-C5-C7-C8 -178°; C5-C7-C8-C9 -178°; C7-C8-C9-O10 0°; C8-C9-C11-C12 -179° | 7.3 |
| 5 | C1-Si2-C5-O6 130°; Si2-C5-C7-C8 -170°; C5-C7-C8-C9 -177°; C7-C8-C9-O10 -96°; C8-C9-C11-C12 -176° | 12.5 |

NC(=O)COc1cccc2c1[C@H](O)C[C@H]2COc1cccnc1

| conformer | shape | ΔE (kJ/mol) |
| --- | --- | --- |
| 1 | H24-N1-C2-O3 -4°; N1-C2-C4-O5 -19°; C2-C4-O5-C6 -70°; C4-O5-C6-C7 -28°; C11-C12-O13-H32 176°; hydrogen bond N1-H···O13 2.12 Å | 0.0 |
| 2 | H24-N1-C2-O3 -5°; N1-C2-C4-O5 -20°; C2-C4-O5-C6 -68°; C4-O5-C6-C7 -27°; C11-C12-O13-H32 81°; hydrogen bond N1-H···O13 2.23 Å | 3.2 |
| 3 | H24-N1-C2-O3 -7°; N1-C2-C4-O5 -21°; C2-C4-O5-C6 -72°; C4-O5-C6-C7 -5°; C11-C12-O13-H32 69° | 4.6 |
| 4 | H24-N1-C2-O3 -171°; N1-C2-C4-O5 -16°; C2-C4-O5-C6 -78°; C4-O5-C6-C7 9°; C11-C12-O13-H32 71° | 5.8 |
| 5 | H24-N1-C2-O3 3°; N1-C2-C4-O5 -2°; C2-C4-O5-C6 179°; C4-O5-C6-C7 1°; C11-C12-O13-H32 51° | 6.4 |

C[C@H]1C[C@H](C(=O)N[C@H]2CNCc3ccccc32)[C@H]2CCCO[C@@H]21

| conformer | shape | ΔE (kJ/mol) |
| --- | --- | --- |
| 1 | C3-C4-C5-O6 -55°; C4-C5-N7-C8 -175°; C5-N7-C8-C9 78°; C4 on C18 equatorial; C2 on C23 equatorial | 0.0 |
| 2 | C3-C4-C5-O6 -29°; C4-C5-N7-C8 170°; C5-N7-C8-C9 83°; C4 on C18 equatorial; C2 on C23 equatorial | 1.9 |
| 3 | C3-C4-C5-O6 -101°; C4-C5-N7-C8 -167°; C5-N7-C8-C9 75°; C4 on C18 equatorial; C2 on C23 equatorial | 2.3 |
| 4 | C3-C4-C5-O6 -82°; C4-C5-N7-C8 -173°; C5-N7-C8-C9 77°; C4 on C18 equatorial; C2 on C23 equatorial | 7.3 |
| 5 | C3-C4-C5-O6 149°; C4-C5-N7-C8 -159°; C5-N7-C8-C9 -70°; C4 on C18 equatorial; C2 on C23 equatorial; hydrogen bond N10-H···O6 2.05 Å | 14.1 |